Geometry, calculated (gas phase, Å, at the energy minimum)

NCCC(=O)/C=C(\O)Br, C5H8BrNO2:

17
NCCC(=O)/C=C(\O)Br C5H8BrNO2
H 2.1902 -1.0673 -0.5738
H -2.0235 1.1698 -0.5199
O 0.0294 1.1006 0.6792
H -0.1886 -1.9421 0.4966
C 1.8412 -0.1483 -0.1358
C -0.5050 -1.0914 -0.1135
H 1.3773 1.9391 0.7964
H -2.0698 -0.4506 1.1992
H -0.3734 -1.3827 -1.1576
Br 4.5382 0.7038 -0.2417
H -3.4149 0.3649 -0.7517
C 2.7066 0.8621 0.1320
C 0.4432 0.0428 0.1770
H -2.5570 -1.6412 -0.0046
O 2.3729 2.0109 0.6580
N -2.4093 0.2750 -0.7911
C -1.9575 -0.7452 0.1513

Rotational constants (GHz): 3.953, 0.391, 0.368

CO/C=C/[C@H]1C[C@H]1CC(=O)O, C8H12O3:

23
CO/C=C/[C@H]1C[C@H]1CC(=O)O C8H12O3
H -0.6406 0.4521 2.3266
H -0.1369 1.8317 -2.2575
C -0.7904 0.7821 0.1817
C -1.0837 -1.4964 1.4166
C -0.6000 -0.0716 1.3796
H -1.4399 2.7489 -3.0585
H -2.6248 -0.0656 -0.4493
O -2.0927 1.3550 -1.7646
H -1.0258 3.0847 -1.3605
O 3.2643 -0.8092 0.8381
H -1.4940 -1.8732 2.3406
C 0.3907 -1.2147 1.3539
C -1.1093 2.3091 -2.1239
H 3.9565 -0.1569 0.6728
C 1.1420 -1.5215 0.0793
C 2.3096 -0.5901 -0.0927
H 1.5125 -2.5469 0.1046
C -1.8407 0.6555 -0.6343
H 0.4957 -1.3967 -0.7851
H -0.0216 1.5145 -0.0227
H -1.5409 -1.8915 0.5209
H 0.9571 -1.3719 2.2608
O 2.4130 0.2725 -0.9263

Rotational constants (GHz): 1.517, 0.717, 0.532

CO/C=C/[C@H]1C[C@@H]1CC(=O)O, C8H12O3:

23
CO/C=C/[C@H]1C[C@@H]1CC(=O)O C8H12O3
H -2.4790 0.0792 -0.3619
O -0.8688 2.5412 2.3813
H -0.1818 -2.7003 -1.3932
C -1.0615 1.3872 1.6993
H 3.0020 -2.6266 -2.7198
C -0.4860 -0.6075 0.3610
H -0.0932 -1.5247 0.7866
H -2.1101 1.1253 1.6856
H 1.0906 2.2546 2.9890
C 0.4709 2.9858 2.4668
H -0.3669 -1.8414 -2.8997
C 1.5497 -1.6758 -2.0343
O 2.2477 -0.7743 -1.6530
C -0.1391 0.6288 1.1002
C -0.5137 -0.5937 -1.1418
H 0.9092 0.8950 1.1272
C 0.0528 -1.7591 -1.8948
H -2.2633 -1.7277 -0.3702
C -1.7940 -0.7545 -0.3705
H 0.8859 3.1610 1.4726
O 2.0481 -2.7625 -2.6638
H 0.4487 3.9149 3.0256
H -0.3479 0.3750 -1.5921

Rotational constants (GHz): 2.333, 0.456, 0.394

CC(C)N(C(=O)c1nnn[nH]1)c1oc(NO)nc1NN, C8H13N9O3:

33
CC(C)N(C(=O)c1nnn[nH]1)c1oc(NO)nc1NN C8H13N9O3
C -1.3284 -1.2501 1.0143
C 1.6643 -2.5452 -0.5451
N -2.8006 -0.0974 2.5726
C 0.1565 -2.3770 -0.5629
H 0.0372 -1.4045 -2.4831
C 0.1240 1.1386 -0.6982
N 2.8533 2.2032 1.1252
H 2.0407 -2.6093 0.4739
N -2.8820 1.0073 3.3132
H -1.4794 -2.1757 -1.9608
N -1.8041 1.6825 3.0708
H 2.8116 2.0927 2.1313
N -0.7881 2.3512 -2.5536
H 2.0384 3.8150 0.5162
O -2.0606 -2.2228 1.0846
H -1.0123 3.2453 -2.1393
N -0.2256 -1.1778 0.2172
H -0.3183 -3.2111 -0.0514
H 2.1564 -1.7094 -1.0420
C -1.6566 -0.0766 1.8758
C 1.7820 1.6028 0.5068
N -0.9488 1.3721 -1.5390
O 1.5327 0.3368 0.8187
H 0.1876 2.3979 -2.8272
H -0.1355 -3.1577 -2.5500
C -0.3940 -2.2695 -1.9753
C 0.4285 0.0257 0.0118
N -1.0152 1.0342 2.1766
H 1.9302 -3.4589 -1.0738
O 2.9276 3.5757 0.8218
H -1.3328 0.5288 -1.9329
H -3.5033 -0.8178 2.5885
N 1.0146 2.1510 -0.3845

Rotational constants (GHz): 0.382, 0.318, 0.241